## Conformers, computed (gas phase, atoms numbered as in the SMILES, hydrogens last, ±0.004 eV)

### NC(N)C(=O)OCCc1ccccc1

| conformer | shape | ΔE (eV) |
| --- | --- | --- |
| 1 | H15-N1-C2-N3 175°; N1-C2-N3-H18 75°; N1-C2-C4-O5 -82°; C2-C4-O6-C7 -166°; C4-O6-C7-C8 114° | 0.000 |
| 2 | H15-N1-C2-N3 172°; N1-C2-N3-H18 73°; N1-C2-C4-O5 -76°; C2-C4-O6-C7 -179°; C4-O6-C7-C8 -81° | 0.040 |
| 3 | H15-N1-C2-N3 60°; N1-C2-N3-H18 58°; N1-C2-C4-O5 -9°; C2-C4-O6-C7 179°; C4-O6-C7-C8 80° | 0.049 |
| 4 | H15-N1-C2-N3 61°; N1-C2-N3-H18 174°; N1-C2-C4-O5 -134°; C2-C4-O6-C7 176°; C4-O6-C7-C8 -78° | 0.064 |
| 5 | H15-N1-C2-N3 -64°; N1-C2-N3-H18 -63°; N1-C2-C4-O5 72°; C2-C4-O6-C7 177°; C4-O6-C7-C8 -80° | 0.069 |

### CC(=O)c1c[nH]c2cc(C(C)C)ccc12

| conformer | shape | ΔE (eV) |
| --- | --- | --- |
| 1 | C1-C2-C4-C5 0°; C8-C9-C10-C11 118° | 0.000 |
| 2 | C1-C2-C4-C5 -180°; C8-C9-C10-C11 118° | 0.035 |
| 3 | C1-C2-C4-C5 180°; C8-C9-C10-C11 -53° | 0.047 |